Computed bond strengths (isolated molecules, 298.15 K, ±0.5 kcal/mol):

**C=CC=C(C#N)C(=O)N(C)C**

| bond | radicals formed | bond dissociation enthalpy (kcal/mol) |
| --- | --- | --- |
| C-C | vinyl radical ([CH]=C) + [CH]=C(C#N)C(=O)N(C)C | 121.1 |
| C-C | C=CC=[C]C(=O)N(C)C + [C]#N | 128.3 |
| C-C | C=CC=[C]C#N + CN(C)[C]=O | 91.8 |
| C-N | C=CC=C([C]=O)C#N + C[N]C | 90.9 |
| C-N | C=CC=C(C#N)C(=O)[N]C + methyl radical ([CH3]) | 87.7 |
| C-H | [CH]=CC=C(C#N)C(=O)N(C)C + hydrogen atom ([H]) | 112.2 |
| C-H | C=[C]C=C(C#N)C(=O)N(C)C + hydrogen atom ([H]) | 97.4 |
| C-H | C=C[C]=C(C#N)C(=O)N(C)C + hydrogen atom ([H]) | 106.5 |
| C-H | [CH2]N(C)C(=O)C(C#N)=CC=C + hydrogen atom ([H]) | 93.3 |

**O=C(CN[N+](=O)[O-])C[N+](=O)[O-]**

| bond | radicals formed | bond dissociation enthalpy (kcal/mol) |
| --- | --- | --- |
| C-C | O=[C]C[N+](=O)[O-] + [CH2]N[N+](=O)[O-] | 77.5 |
| C-N | [CH2]C(=O)C[N+](=O)[O-] + [NH][N+](=O)[O-] | 82.1 |
| C-C | O=[C]CN[N+](=O)[O-] + [CH2][N+](=O)[O-] | 80.2 |
| C-H | O=C([CH]N[N+](=O)[O-])C[N+](=O)[O-] + hydrogen atom ([H]) | 82.4 |
| N-H | O=C(C[N][N+](=O)[O-])C[N+](=O)[O-] + hydrogen atom ([H]) | 102.9 |
| C-H | O=C([CH][N+](=O)[O-])CN[N+](=O)[O-] + hydrogen atom ([H]) | 96.2 |
| N-N | [NH]CC(=O)C[N+](=O)[O-] + O=[N+][O-] | 48.5 |
| C-N | [CH2]C(=O)CN[N+](=O)[O-] + O=[N+][O-] | 49.3 |

**c1cc(C2CCO2)ccn1**

| bond | radicals formed | bond dissociation enthalpy (kcal/mol) |
| --- | --- | --- |
| C-C | [c]1ccncc1 + [CH]1CCO1 | 100.4 |
| C-H | [c]1cc(C2CCO2)ccn1 + hydrogen atom ([H]) | 107.2 |
| C-H | [c]1cnccc1C1CCO1 + hydrogen atom ([H]) | 114.3 |
| C-H | c1cc([C]2CCO2)ccn1 + hydrogen atom ([H]) | 81.7 |
| C-H | [CH]1COC1c1ccncc1 + hydrogen atom ([H]) | 102.3 |
| C-H | [CH]1CC(c2ccncc2)O1 + hydrogen atom ([H]) | 95.8 |

**C#CCCN=C=O**

| bond | radicals formed | bond dissociation enthalpy (kcal/mol) |
| --- | --- | --- |
| C-C | [C]#C + [CH2]CN=C=O | 126.2 |
| C-C | C#C[CH2] + [CH2]N=C=O | 73.2 |
| C-N | C#CC[CH2] + [N]=C=O | 92.8 |
| C-H | [C]#CCCN=C=O + hydrogen atom ([H]) | 133.7 |
| C-H | C#C[CH]CN=C=O + hydrogen atom ([H]) | 91.3 |
| C-H | C#CC[CH]N=C=O + hydrogen atom ([H]) | 93.7 |